# Calculated conformers (gas phase, atoms numbered as in the SMILES, hydrogens last, from a machine-learned potential, ±0.4 kJ/mol)

## COC(=O)/C=C/CC#N

conformer	shape	relative energy (kJ/mol)
1	C1-O2-C3-O4 0°; O2-C3-C5-C6 -180°; C5-C6-C7-C8 0°	0.00
2	C1-O2-C3-O4 0°; O2-C3-C5-C6 0°; C5-C6-C7-C8 0°	4.27
3	C1-O2-C3-O4 -1°; O2-C3-C5-C6 -177°; C5-C6-C7-C8 -122°	5.21
4	C1-O2-C3-O4 1°; O2-C3-C5-C6 2°; C5-C6-C7-C8 -124°	7.20

## COC(=O)/C=C\CC#N

conformer	shape	relative energy (kJ/mol)
1	C1-O2-C3-O4 0°; O2-C3-C5-C6 -172°; C5-C6-C7-C8 155°	0.00
2	C1-O2-C3-O4 0°; O2-C3-C5-C6 8°; C5-C6-C7-C8 155°	8.55